Calculated reaction enthalpies from bond strengths (isolated molecules, 298.15 K, bond dissociation enthalpies in kcal/mol, ±0.5 kcal/mol)

COc1cc(O)[nH]n1 + [H][H] -> C + Oc1cc(O)[nH]n1: ΔH -23.1 kcal/mol
  broken: C-O in COc1cc(O)[nH]n1 63.8, H-H in [H][H] 104.1
  formed: C-H in C 104.7, O-H in Oc1cc(O)[nH]n1 86.3